Proton affinities (computed, gas phase, 298.15 K, ±0.5 kcal/mol):

COCC(=O)CC(=O)[N+](=O)[O-]

ion formed	atom	proton affinity (kcal/mol)
C[OH+]CC(=O)CC(=O)[N+](=O)[O-]	O	189.7
COCC(=[OH+])CC(=O)[N+](=O)[O-]	O	185.7

COc1ccc(C(=O)CC(=O)C(F)(F)F)cc1

ion formed	atom	proton affinity (kcal/mol)
COc1ccc(C(=[OH+])CC(=O)C(F)(F)F)cc1	O	212.1
C[OH+]c1ccc(C(=O)CC(=O)C(F)(F)F)cc1	O	180.4

CP(C)C(=O)CC(=O)O

ion formed	atom	proton affinity (kcal/mol)
C[PH+](C)C(=O)CC(=O)O	P	220.9
CP(C)C(=[OH+])CC(=O)O	O	210.0